**Bonds broken and formed (computed, gas phase, 298.15 K, bond dissociation enthalpies in kcal/mol, from a machine-learned potential, ±0.5 kcal/mol)**

O=CCC1CCC1 + [H][H] → CC=O + C1CCC1
Broken: C-C in O=CCC1CCC1 83.7, H-H in [H][H] 104.1
Formed: C-H in CC=O 95.3, C-H in C1CCC1 99.8
ΔH = 187.8 - 195.1 = -7.3 kcal/mol

CP(C)(=O)CC(F)(F)F + F → CP(C)(=O)CF + FC(F)F
Broken: C-C in CP(C)(=O)CC(F)(F)F 98.6, F-H in F 136.3
Formed: C-F in CP(C)(=O)CF 107.8, C-H in FC(F)F 106.6
ΔH = 234.9 - 214.4 = 20.5 kcal/mol